# Conformers (computed, gas phase, atoms numbered as in the SMILES, hydrogens last, ±0.4 kJ/mol)

## C#CC[C@]12C[C@H](C(C)C)SC[C@@H]3OCC[C@@]31CCN2

conformer: shape | ΔE (kJ/mol)
1: C2-C3-C4-C5 50°; C5-C6-C7-C8 -69° | 0.0
2: C2-C3-C4-C5 -69°; C5-C6-C7-C8 -51° | 2.2
3: C2-C3-C4-C5 -68°; C5-C6-C7-C8 67° | 4.4
4: C2-C3-C4-C5 62°; C5-C6-C7-C8 -51° | 12.0
5: C2-C3-C4-C5 -173°; C5-C6-C7-C8 -52° | 12.1

## C#CC[C@]12NCC[C@]1(O)CCC[C@H](OC(=O)n1cccc1)[C@@H]2C=C

1: C2-C3-C4-N5 -50°; C7-C8-O9-H33 62°; C12-C13-O14-C15 80°; C13-O14-C15-O16 -3°; O14-C15-N17-C18 176° | 0.0
2: C2-C3-C4-N5 -40°; C7-C8-O9-H33 64°; C12-C13-O14-C15 161°; C13-O14-C15-O16 -5°; O14-C15-N17-C18 179° | 6.8
3: C2-C3-C4-N5 -52°; C7-C8-O9-H33 61°; C12-C13-O14-C15 84°; C13-O14-C15-O16 -4°; O14-C15-N17-C18 173° | 9.6
4: C2-C3-C4-N5 41°; C7-C8-O9-H33 66°; C12-C13-O14-C15 87°; C13-O14-C15-O16 1°; O14-C15-N17-C18 -178°; hydrogen bond O9-H···N5 2.18 Å | 18.0

## C#CC[C@]12NCC[C@@]1(O)CCC[C@H](OC(=O)n1cccc1)[C@H]2C=C

1: C2-C3-C4-N5 177°; C7-C8-O9-H33 176°; C12-C13-O14-C15 85°; C13-O14-C15-O16 -2°; O14-C15-N17-C18 178° | 0.0
2: C2-C3-C4-N5 -42°; C7-C8-O9-H33 82°; C12-C13-O14-C15 135°; C13-O14-C15-O16 -6°; O14-C15-N17-C18 178° | 12.2
3: C2-C3-C4-N5 -62°; C7-C8-O9-H33 66°; C12-C13-O14-C15 143°; C13-O14-C15-O16 0°; O14-C15-N17-C18 -2° | 12.8
4: C2-C3-C4-N5 67°; C7-C8-O9-H33 -44°; C12-C13-O14-C15 135°; C13-O14-C15-O16 -5°; O14-C15-N17-C18 -4° | 14.8
5: C2-C3-C4-N5 -62°; C7-C8-O9-H33 -60°; C12-C13-O14-C15 149°; C13-O14-C15-O16 0°; O14-C15-N17-C18 -2° | 18.5

## C#CC[C@H]1CC[C@](C)(NC)[C@@H](C(=O)N[C@@]2(F)CC[C@H]3S[C@H]32)C1

1: C2-C3-C4-C5 -61°; C6-C7-N9-C10 -52°; C7-C11-C12-O13 141°; C11-C12-N14-C15 177°; C12-N14-C15-F16 79°; C3 on C4 equatorial; C8 on C7 axial; N9 on C7 equatorial; C12 on C11 equatorial; hydrogen bond N14-H···N9 1.88 Å | 0.0
2: C2-C3-C4-C5 -60°; C6-C7-N9-C10 72°; C7-C11-C12-O13 126°; C11-C12-N14-C15 171°; C12-N14-C15-F16 -74°; C3 on C4 equatorial; C8 on C7 axial; N9 on C7 equatorial; C12 on C11 equatorial; hydrogen bond N14-H···N9 1.91 Å | 1.2
3: C2-C3-C4-C5 -64°; C6-C7-N9-C10 -60°; C7-C11-C12-O13 -72°; C11-C12-N14-C15 -179°; C12-N14-C15-F16 -80°; C3 on C4 equatorial; C8 on C7 axial; N9 on C7 equatorial; C12 on C11 equatorial | 14.2
4: C2-C3-C4-C5 61°; C6-C7-N9-C10 56°; C7-C11-C12-O13 27°; C11-C12-N14-C15 -179°; C12-N14-C15-F16 -78°; C3 on C4 equatorial; C8 on C7 axial; N9 on C7 equatorial; C12 on C11 equatorial | 19.4
5: C2-C3-C4-C5 62°; C6-C7-N9-C10 -72°; C7-C11-C12-O13 27°; C11-C12-N14-C15 -179°; C12-N14-C15-F16 -79°; C3 on C4 equatorial; C8 on C7 axial; N9 on C7 equatorial; C12 on C11 equatorial | 20.7

## C#CC[C@H]1CC[C@](C)(NC)[C@@H](C(=O)N[C@@]2(F)CC[C@@H]3S[C@@H]32)C1

1: C2-C3-C4-C5 175°; C6-C7-N9-C10 -56°; C7-C11-C12-O13 147°; C11-C12-N14-C15 -172°; C12-N14-C15-F16 70°; C3 on C4 equatorial; C8 on C7 axial; N9 on C7 equatorial; C12 on C11 equatorial; hydrogen bond N14-H···N9 1.88 Å | 0.0
2: C2-C3-C4-C5 180°; C6-C7-N9-C10 71°; C7-C11-C12-O13 115°; C11-C12-N14-C15 166°; C12-N14-C15-F16 -66°; hydrogen bond N14-H···N9 2.07 Å | 13.0
3: C2-C3-C4-C5 61°; C6-C7-N9-C10 73°; C7-C11-C12-O13 125°; C11-C12-N14-C15 166°; C12-N14-C15-F16 -69°; C3 on C4 equatorial; C8 on C7 axial; N9 on C7 equatorial; C12 on C11 equatorial; hydrogen bond N14-H···N9 1.91 Å | 17.0
4: C2-C3-C4-C5 -64°; C6-C7-N9-C10 158°; C7-C11-C12-O13 -95°; C11-C12-N14-C15 -170°; C12-N14-C15-F16 66°; C3 on C4 equatorial; C8 on C7 axial; N9 on C7 equatorial; C12 on C11 equatorial | 17.7
5: C2-C3-C4-C5 176°; C6-C7-N9-C10 159°; C7-C11-C12-O13 -94°; C11-C12-N14-C15 174°; C12-N14-C15-F16 177°; C3 on C4 equatorial; C8 on C7 axial; N9 on C7 equatorial; C12 on C11 equatorial | 23.8

## C#CC[C@H]1CCCCOC1

1: C2-C3-C4-C5 -66° | 0.0
2: C2-C3-C4-C5 63° | 0.6
3: C2-C3-C4-C5 170° | 1.1
4: C2-C3-C4-C5 60° | 1.4
5: C2-C3-C4-C5 -57° | 2.0